# Reaction enthalpies from bond strengths (calculated, isolated molecules, 298.15 K, bond dissociation enthalpies in kcal/mol, ±0.5 kcal/mol)

C(=CC1CC1)c1cccs1 + CCl (chloromethane) -> CC1CC1 (methylcyclopropane) + ClC=Cc1cccs1
Broken: C-C in C(=CC1CC1)c1cccs1 110.9, C-Cl in CCl (chloromethane) 83.6
Formed: C-C in CC1CC1 (methylcyclopropane) 98.5, C-Cl in ClC=Cc1cccs1 95.5
ΔH = 194.5 - 194.0 = 0.5 kcal/mol